## Deprotonation enthalpies, calculated (isolated molecules, 298.15 K, ±0.5 kcal/mol)

### CCC(N)C(=O)NC

ion formed: atom | deprotonation enthalpy (kcal/mol)
CCC(N)C(=O)[N-]C: N | 357.6
CCC([NH-])C(=O)NC: N | 378.1
CC[C-](N)C(=O)NC: C | 378.6

### CSCC(=O)N(C)CN

CS[CH-]C(=O)N(C)CN: C | 362.2
CSCC(=O)N(C)C[NH-]: N | 379.0